Calculated positions (Å), relaxed molecules. Atoms in no particular order

H1: at (-0.306, 2.731, 2.118)
H2: at (-1.081, -2.374, -1.025)
C3: at (-1.727, -1.590, -1.422)
H4: at (-1.499, 0.729, 1.637)
H5: at (0.887, 1.608, 1.489)
C6: at (1.093, -2.347, 1.883)
H7: at (-1.369, 2.509, -1.666)
C8: at (1.719, -0.567, -0.166)
C9: at (0.395, 3.189, 0.229)
H10: at (-2.723, -1.988, -1.585)
H11: at (-2.043, 1.029, -2.390)
C12: at (2.396, -2.241, 1.412)
H13: at (1.957, 0.121, -0.963)
C14: at (0.106, -1.550, 1.320)
H15: at (-1.313, -1.235, -2.366)
C16: at (-0.702, 0.219, -0.263)
H17: at (-0.914, -1.636, 1.669)
O18: at (-0.206, 0.788, -1.446)
H19: at (0.862, -3.046, 2.673)
N20: at (0.682, 4.001, -0.543)
H21: at (-1.961, 1.843, 0.368)
Cl22: at (3.633, -3.230, 2.109)
C23: at (0.005, 2.190, 1.224)
O24: at (-1.877, -0.524, -0.494)
C25: at (-1.127, 1.582, -2.183)
C26: at (-1.127, 1.269, 0.769)
H27: at (3.737, -1.292, 0.040)
H28: at (-0.624, 1.827, -3.112)
C29: at (2.719, -1.357, 0.393)
C30: at (0.409, -0.656, 0.293)

Bonds of each atom but hydrogen, with their lengths:
C3: H2 1.091, H10 1.085, H15 1.090, O24 1.421
C6: C12 1.390, C14 1.388, H19 1.080
C8: H13 1.079, C29 1.392, C30 1.391
C9: N20 1.157, C23 1.463
C12: C6 1.390, Cl22 1.730, C29 1.387
C14: C6 1.388, H17 1.081, C30 1.395
C16: O18 1.403, O24 1.409, C26 1.532, C30 1.520
O18: C16 1.403, C25 1.422
N20: C9 1.157
Cl22: C12 1.730
C23: H1 1.090, H5 1.089, C9 1.463, C26 1.529
O24: C3 1.421, C16 1.409
C25: H7 1.089, H11 1.090, O18 1.422, H28 1.084
C26: H4 1.088, C16 1.532, H21 1.089, C23 1.529
C29: C8 1.392, C12 1.387, H27 1.079
C30: C8 1.391, C14 1.395, C16 1.520

Triple bond: C9#N20
Aromatic bonds: C6:C12, C6:C14, C8:C29, C8:C30, C12:C29, C14:C30

SMILES: COC(CCC#N)(OC)c1ccc(Cl)cc1

Atoms in the order of the SMILES: C25, O18, C16, C26, C23, C9, N20, O24, C3, C30, C14, C6, C12, Cl22, C29, C8

---

C1: at (0.691, 0.286, 0.524)
H2: at (2.025, 1.886, 0.083)
C3: at (0.076, 2.719, 0.483)
Si4: at (-0.364, -1.005, -0.352)
H5: at (-2.532, 0.145, 0.019)
H6: at (-1.232, -2.129, 1.665)
N7: at (1.123, -0.068, 1.679)
H8: at (0.257, -2.887, 1.114)
O9: at (1.914, 0.940, 2.283)
C10: at (-0.681, -2.444, 0.780)
C11: at (0.981, 1.629, -0.094)
H12: at (0.834, 1.565, -1.174)
C13: at (-1.965, -0.182, -0.854)
H14: at (-1.785, 0.692, -1.483)
C15: at (0.554, -1.550, -1.884)
H16: at (1.487, -2.053, -1.625)
H17: at (-0.052, -2.247, -2.467)
H18: at (-0.974, 2.490, 0.301)
H19: at (0.297, 3.681, 0.025)
H20: at (-1.263, -3.212, 0.269)
H21: at (2.176, 0.517, 3.103)
H22: at (-2.591, -0.873, -1.422)
H23: at (0.798, -0.705, -2.530)
H24: at (0.226, 2.803, 1.556)

Bonds of each atom but hydrogen, with their lengths:
C1: Si4 1.883, N7 1.283, C11 1.507
C3: C11 1.530, H18 1.090, H19 1.088, H24 1.087
Si4: C1 1.883, C10 1.858, C13 1.869, C15 1.867
N7: C1 1.283, O9 1.417
O9: N7 1.417, H21 0.959
C10: Si4 1.858, H6 1.089, H8 1.090, H20 1.091
C11: C1 1.507, H2 1.090, C3 1.530, H12 1.092
C13: Si4 1.869, H5 1.091, H14 1.092, H22 1.092
C15: Si4 1.867, H16 1.091, H17 1.092, H23 1.091

Double bond: C1=N7

SMILES: CC/C(=N\O)[Si](C)(C)C

Atoms in the order of the SMILES: C3, C11, C1, N7, O9, Si4, C10, C15, C13